Computed vibrations (isolated molecules, harmonic):

C1CCC(CCC[C@@H]2CS[C@@H]3[C@@H]2CCCC[C@H]2CCCO[C@H]23)C1, C21H36OS:

Harmonic vibrations (cm^-1): 27, 42, 60, 62, 71, 90, 98, 107, 138, 147, 163, 181, 202, 204, 231, 236, 243, 253, 297, 313, 322, 329, 361, 375, 400, 408, 447, 464, 483, 506, 525, 542, 546, 583, 613, 619, 640, 739, 749, 763, 766, 813, 818, 828, 830, 850, 864, 872, 892, 904, 907, 915, 922, 927, 939, 946, 958, 973, 978, 986, 1000, 1018, 1027, 1036, 1045, 1062, 1067, 1085, 1086, 1093, 1114, 1121, 1123, 1126, 1134, 1145, 1147, 1163, 1170, 1180, 1193, 1206, 1213, 1227, 1228, 1237, 1241, 1249, 1264, 1267, 1272, 1278, 1284, 1291, 1299, 1304, 1312, 1316, 1324, 1326, 1330, 1343, 1348, 1351, 1357, 1362, 1367, 1369, 1372, 1375, 1381, 1386, 1390, 1394, 1399, 1406, 1408, 1409, 1413, 1428, 1483, 1485, 1487, 1488, 1491, 1493, 1495, 1498, 1499, 1499, 1500, 1503, 1512, 1519, 1523, 2960, 3006, 3009, 3011, 3012, 3016, 3017, 3021, 3021, 3024, 3026, 3030, 3030, 3035, 3036, 3038, 3040, 3047, 3051, 3053, 3058, 3059, 3062, 3064, 3071, 3074, 3080, 3081, 3082, 3083, 3090, 3094, 3102, 3109, 3110, 3110
Zero-point energy: 1427 kJ/mol
Entropy at 298.15 K (vibrations below 60 cm^-1 counted as 60): 644.8 J/(mol K)
Rotational constants (GHz): 0.258, 0.231, 0.177

C1CCC(CCC[C@@H]2CS[C@@H]3[C@H]2CCCC[C@H]2CCCO[C@@H]23)C1, C21H36OS:

Harmonic vibrations (cm^-1): 14, 18, 21, 42, 52, 84, 97, 100, 124, 140, 153, 177, 206, 215, 219, 229, 235, 262, 282, 324, 351, 354, 364, 375, 414, 428, 440, 459, 463, 490, 492, 542, 572, 589, 613, 628, 656, 708, 749, 759, 772, 775, 817, 833, 840, 844, 862, 864, 883, 885, 909, 910, 919, 930, 942, 949, 962, 963, 984, 992, 1004, 1018, 1037, 1047, 1053, 1058, 1072, 1074, 1092, 1106, 1107, 1115, 1127, 1134, 1137, 1144, 1149, 1159, 1166, 1180, 1212, 1214, 1218, 1224, 1225, 1240, 1246, 1250, 1261, 1268, 1282, 1289, 1293, 1300, 1302, 1306, 1311, 1325, 1326, 1332, 1334, 1341, 1346, 1347, 1357, 1362, 1367, 1372, 1373, 1379, 1386, 1392, 1397, 1399, 1399, 1402, 1409, 1412, 1413, 1434, 1484, 1484, 1485, 1490, 1491, 1492, 1494, 1496, 1497, 1501, 1503, 1506, 1506, 1509, 1524, 2961, 2967, 2992, 2993, 3000, 3009, 3011, 3018, 3019, 3024, 3025, 3027, 3031, 3033, 3036, 3037, 3044, 3045, 3045, 3051, 3058, 3062, 3062, 3064, 3067, 3072, 3074, 3082, 3087, 3088, 3091, 3100, 3103, 3103, 3111, 3114
Zero-point energy: 1426 kJ/mol
Entropy at 298.15 K (vibrations below 60 cm^-1 counted as 60): 652.1 J/(mol K)
Rotational constants (GHz): 0.491, 0.101, 0.098

C=CC=C=COC, C6H8O:

Harmonic vibrations (cm^-1): 73, 107, 140, 190, 212, 340, 364, 390, 494, 659, 707, 830, 909, 915, 928, 959, 1021, 1090, 1179, 1185, 1207, 1246, 1310, 1326, 1411, 1470, 1492, 1495, 1511, 1666, 1999, 3024, 3091, 3123, 3148, 3161, 3174, 3199, 3246
Zero-point energy: 323 kJ/mol
Entropy at 298.15 K (vibrations below 60 cm^-1 counted as 60): 367.3 J/(mol K)
Rotational constants (GHz): 7.835, 1.131, 1.051

C1COC[C@@H]2CCC[C@@H]2OC1, C9H16O2:

Harmonic vibrations (cm^-1): 39, 117, 180, 194, 239, 306, 331, 357, 386, 396, 486, 518, 555, 564, 626, 782, 800, 867, 888, 892, 919, 943, 953, 986, 999, 1029, 1037, 1041, 1073, 1114, 1137, 1152, 1158, 1189, 1203, 1211, 1248, 1258, 1283, 1303, 1316, 1324, 1329, 1340, 1353, 1358, 1379, 1383, 1402, 1412, 1417, 1431, 1477, 1488, 1491, 1498, 1504, 1507, 1514, 2995, 3000, 3008, 3020, 3024, 3038, 3039, 3049, 3051, 3075, 3080, 3093, 3098, 3099, 3104, 3113
Zero-point energy: 643 kJ/mol
Entropy at 298.15 K (vibrations below 60 cm^-1 counted as 60): 401.8 J/(mol K)
Rotational constants (GHz): 1.912, 0.914, 0.680

C1COC[C@@H]2CCC[C@H]2OC1, C9H16O2:

Harmonic vibrations (cm^-1): 54, 94, 158, 206, 229, 273, 310, 316, 377, 429, 460, 487, 580, 597, 648, 766, 777, 859, 867, 892, 922, 934, 960, 978, 1016, 1033, 1049, 1074, 1090, 1121, 1126, 1137, 1157, 1181, 1205, 1221, 1252, 1261, 1282, 1288, 1312, 1322, 1328, 1333, 1343, 1349, 1373, 1393, 1403, 1412, 1419, 1440, 1480, 1490, 1497, 1506, 1508, 1516, 1526, 2990, 3007, 3022, 3030, 3035, 3039, 3044, 3050, 3064, 3075, 3077, 3090, 3094, 3102, 3105, 3124
Zero-point energy: 643 kJ/mol
Entropy at 298.15 K (vibrations below 60 cm^-1 counted as 60): 406.4 J/(mol K)
Rotational constants (GHz): 1.936, 0.908, 0.683